## Conformers of C=CCCC(=N)CF (calculated, isolated molecules, atoms numbered as in the SMILES, hydrogens last, ±0.004 eV)

conformer: shape | relative energy (eV)
1: C1-C2-C3-C4 112°; C2-C3-C4-C5 -66°; C3-C4-C5-N6 -73°; C4-C5-C7-F8 -178° | 0.000
2: C1-C2-C3-C4 118°; C2-C3-C4-C5 179°; C3-C4-C5-N6 -90°; C4-C5-C7-F8 -175° | 0.021
3: C1-C2-C3-C4 125°; C2-C3-C4-C5 68°; C3-C4-C5-N6 -98°; C4-C5-C7-F8 -175° | 0.050
4: C1-C2-C3-C4 -118°; C2-C3-C4-C5 -61°; C3-C4-C5-N6 116°; C4-C5-C7-F8 -36° | 0.056
5: C1-C2-C3-C4 -117°; C2-C3-C4-C5 -179°; C3-C4-C5-N6 -116°; C4-C5-C7-F8 34° | 0.057